Conformers (calculated, isolated molecules, atoms numbered as in the SMILES, hydrogens last, ±0.1 kcal/mol):

CS(=O)(=O)[C@@H](O)[C@@H]1S[C@@H](F)[C@@H]1CCBr

{"conformer": "1", "shape": "C1-S2-C5-O6 58°; S2-C5-O6-H19 72°; S2-C5-C7-S8 -83°; C9-C11-C12-C13 155°; C11-C12-C13-Br14 62°", "energy_above_the_lowest_kcal_per_mol": 0.00}
{"conformer": "2", "shape": "C1-S2-C5-O6 56°; S2-C5-O6-H19 76°; S2-C5-C7-S8 -84°; C9-C11-C12-C13 66°; C11-C12-C13-Br14 69°", "energy_above_the_lowest_kcal_per_mol": 0.14}
{"conformer": "3", "shape": "C1-S2-C5-O6 52°; S2-C5-O6-H19 78°; S2-C5-C7-S8 -85°; C9-C11-C12-C13 71°; C11-C12-C13-Br14 -76°", "energy_above_the_lowest_kcal_per_mol": 1.45}
{"conformer": "4", "shape": "C1-S2-C5-O6 -69°; S2-C5-O6-H19 -48°; S2-C5-C7-S8 -82°; C9-C11-C12-C13 65°; C11-C12-C13-Br14 -180°", "energy_above_the_lowest_kcal_per_mol": 1.84}
{"conformer": "5", "shape": "C1-S2-C5-O6 56°; S2-C5-O6-H19 78°; S2-C5-C7-S8 -75°; C9-C11-C12-C13 -173°; C11-C12-C13-Br14 -45°", "energy_above_the_lowest_kcal_per_mol": 2.18}

CS(=O)(=O)[C@@H](O)[C@@H]1S[C@@H](F)[C@H]1CCBr

{"conformer": "1", "shape": "C1-S2-C5-O6 54°; S2-C5-O6-H19 80°; S2-C5-C7-S8 -78°; C9-C11-C12-C13 -64°; C11-C12-C13-Br14 -62°", "energy_above_the_lowest_kcal_per_mol": 0.00}
{"conformer": "2", "shape": "C1-S2-C5-O6 63°; S2-C5-O6-H19 56°; S2-C5-C7-S8 -178°; C9-C11-C12-C13 -61°; C11-C12-C13-Br14 -61°", "energy_above_the_lowest_kcal_per_mol": 1.23}
{"conformer": "3", "shape": "C1-S2-C5-O6 56°; S2-C5-O6-H19 65°; S2-C5-C7-S8 172°; C9-C11-C12-C13 -99°; C11-C12-C13-Br14 60°", "energy_above_the_lowest_kcal_per_mol": 1.64}
{"conformer": "4", "shape": "C1-S2-C5-O6 54°; S2-C5-O6-H19 80°; S2-C5-C7-S8 -78°; C9-C11-C12-C13 176°; C11-C12-C13-Br14 178°", "energy_above_the_lowest_kcal_per_mol": 1.71}
{"conformer": "5", "shape": "C1-S2-C5-O6 -66°; S2-C5-O6-H19 -54°; S2-C5-C7-S8 173°; C9-C11-C12-C13 -58°; C11-C12-C13-Br14 -59°", "energy_above_the_lowest_kcal_per_mol": 1.72}

CS(=O)(=O)[C@@H](O)[C@@H]1S[C@H](F)[C@H]1CCBr

{"conformer": "1", "shape": "C1-S2-C5-O6 53°; S2-C5-O6-H19 83°; S2-C5-C7-S8 -81°; C9-C11-C12-C13 171°; C11-C12-C13-Br14 61°", "energy_above_the_lowest_kcal_per_mol": 0.00}
{"conformer": "2", "shape": "C1-S2-C5-O6 52°; S2-C5-O6-H19 83°; S2-C5-C7-S8 -79°; C9-C11-C12-C13 -69°; C11-C12-C13-Br14 -68°", "energy_above_the_lowest_kcal_per_mol": 1.08}
{"conformer": "3", "shape": "C1-S2-C5-O6 52°; S2-C5-O6-H19 83°; S2-C5-C7-S8 -79°; C9-C11-C12-C13 178°; C11-C12-C13-Br14 -180°", "energy_above_the_lowest_kcal_per_mol": 1.56}
{"conformer": "4", "shape": "C1-S2-C5-O6 61°; S2-C5-O6-H19 57°; S2-C5-C7-S8 178°; C9-C11-C12-C13 179°; C11-C12-C13-Br14 -180°", "energy_above_the_lowest_kcal_per_mol": 1.99}